## Geometry (computed, isolated molecules, Å, at the energy minimum)

13
C5H4ClNO2
N 0.1643 -3.6252 -1.0334
C 0.4091 -2.5573 -0.6613
H -1.0626 1.4463 1.2227
H -0.8853 -1.0067 1.2452
O -0.0740 1.3960 -1.6727
C 0.6693 -1.1904 -0.1647
C -0.5422 -0.4675 0.3592
H -1.3363 -0.5502 -0.3840
C -0.2343 0.9786 0.6912
Cl 0.4471 3.4653 -0.1958
H 0.6454 1.0687 1.3266
O 1.7852 -0.7405 -0.1773
C 0.0142 1.7828 -0.5557

Structure: N#CC(=O)CCC(=O)Cl

22
C9H8N4S
S -2.1471 -0.7299 0.2927
H 2.7578 1.7853 -1.2156
C 0.7614 1.4318 -0.5040
C 1.3543 1.4859 -2.8181
N -0.0192 -3.2159 2.4933
H -2.5506 1.4980 -0.2441
H -0.3134 1.1494 -4.1358
C -0.5510 1.1811 -0.8968
C -1.6486 1.0043 0.1107
C 0.8394 -2.3180 3.0180
N 0.8738 -1.0227 2.7738
H -1.3737 1.3836 1.0906
H 2.0718 1.5997 -3.6172
C 1.7303 1.5883 -1.4867
C -0.9187 -1.3286 1.3801
H 1.0056 1.4862 0.5465
N -0.0358 -0.5092 1.9293
N -0.9240 1.0837 -2.1782
H -1.6131 -3.3835 1.1997
H 1.5828 -2.6902 3.7072
C 0.0184 1.2326 -3.1089
C -0.9005 -2.7121 1.6636

Structure: c1ccc(CSc2cncnn2)nc1

37
C14H15N3O5
C 0.6688 3.5737 -6.0266
H -3.6401 -1.8738 2.9928
O 1.9976 1.1252 -3.0260
H -1.4124 -4.7694 2.3364
C 0.5774 1.3464 -0.7587
C 0.0730 -1.0059 2.0431
H -2.7213 -4.4047 4.4626
H 4.3108 0.8547 0.2529
C 1.0752 1.8879 -2.9677
C 0.3777 -0.0411 0.9786
H -0.7746 -2.7270 3.6368
C 3.9928 1.5133 -0.5553
C -2.9312 -2.3836 3.6470
C -0.2854 0.4175 -0.1428
O 2.8028 2.2271 -0.1854
N -0.3103 4.2073 -5.4676
O 0.8954 -1.2287 2.9241
O 0.2776 2.0821 -1.8897
H -2.6234 -3.8124 1.4550
H -2.9194 -1.8946 4.6177
H 4.7520 2.2684 -0.7274
H 1.0363 3.6793 -7.0313
N -1.1393 -1.6088 1.9752
C -1.5842 -2.5887 2.9249
C -0.3493 3.6880 -4.1857
H -1.7534 -1.3532 1.2222
H -4.1267 -4.2901 3.3883
O 1.2945 2.6770 -5.2446
C -3.1253 -3.9152 3.5787
H 2.2367 0.4258 1.7964
H 3.8134 0.9401 -1.4618
C 1.7300 1.4392 -0.0101
C 0.6288 2.7572 -4.0567
H -1.0617 4.0128 -3.4503
H -1.2605 0.1297 -0.4960
C -2.1137 -3.9422 2.4108
N 1.5916 0.5867 1.0404

Structure: COc1[nH]c(C(=O)NC2CCC2)cc1OC(=O)c1cnco1

18
C6H10O2
C -1.2943 -0.1468 1.7391
C -0.5157 -0.3592 -1.2603
H 1.1096 -0.6495 -2.6980
C 0.5102 -0.4357 -0.1082
O -1.6533 -0.3369 3.0517
H -0.9959 0.0921 3.6061
H 0.3722 0.9529 -2.8771
H -1.0264 -1.2754 -1.5480
O -0.7705 1.1142 1.3825
H 0.9814 -1.4204 -0.0780
H 0.8607 -0.0817 2.0342
C 0.0847 -0.0589 1.2732
H -1.2465 0.4237 -1.0616
H -2.0682 -0.5304 1.0874
C 0.6170 0.1650 -2.1696
H 2.4718 0.4054 -0.8805
C 1.3956 0.5596 -0.8959
H 1.1676 1.5821 -0.5971

Structure: O[C@H]1O[C@@H]1C1CCC1

21
C6H13BrO
C -1.7444 -2.4974 0.2991
C 0.2935 0.5573 -0.9957
O 2.5077 0.8094 0.7845
H -1.1427 -2.6987 1.1857
C 0.7895 1.8938 -0.4549
H -2.6815 -2.0495 0.6228
H -0.0854 -2.0734 -0.9981
H -1.6032 -1.3845 -1.5478
H -0.0430 2.5911 -0.3556
H 1.1567 -0.0691 -1.2332
C -1.0012 -1.5806 -0.6587
C 1.4747 1.7853 0.8899
H -1.9685 -3.4502 -0.1773
Br -2.1656 0.7849 0.4513
H 1.8897 2.7569 1.1690
H 0.7525 1.4968 1.6593
C -0.5709 -0.2578 -0.0546
H 2.9729 0.7689 1.6207
H 1.4891 2.3197 -1.1752
H -0.2558 0.7214 -1.9248
H -0.0639 -0.4244 0.8936

Structure: CC[C@H](Br)CCCO

36
C15H12N4O5
O 2.1989 -4.3069 1.4198
C 1.0004 1.3013 -0.9605
C 1.0495 -2.2474 1.5915
H -1.2082 1.6398 2.1665
H 0.1487 1.3561 3.2592
C -0.1766 1.2959 2.2203
O -2.7794 -1.9366 -1.0092
O -2.0751 0.1037 0.4797
C -0.7378 2.9455 -0.5635
H -1.2299 3.6064 0.1386
H 1.7587 1.8973 1.4797
N 0.1697 -2.7313 0.7250
H -0.6910 -4.0137 -0.5405
N 0.9916 0.4637 -3.3373
C 0.9487 -0.9581 2.1211
N -0.6592 1.6594 -4.0226
H -2.5999 -0.4337 -0.1542
C -0.5282 2.0084 -2.7167
H 1.7086 -0.6232 2.8140
H 2.9771 -4.7647 1.7622
O -1.5143 -3.7658 -1.0017
C 0.3473 2.1601 -0.0982
H -2.0236 3.5043 -2.1926
H 1.8336 0.6942 -0.6323
C -0.8497 -1.9493 0.3695
H 0.6401 3.2291 1.7351
C -1.0388 -0.6475 0.8525
C -1.1948 2.8953 -1.8629
C 0.7200 2.2087 1.3585
O 3.0281 -2.7501 2.8044
N 0.2618 0.7297 -4.3676
C 2.1923 -3.1051 2.0111
H -1.3159 1.9705 -4.7142
C 0.5454 1.2293 -2.2831
C -0.0946 -0.1271 1.7542
C -1.8033 -2.5383 -0.6062

Structure: O=C(O)c1cc(CCc2ccc3[nH]nnc3c2)c(O)c(C(=O)O)n1